**Conformers, calculated (isolated molecules, atoms numbered as in the SMILES, hydrogens last, machine-learned potential, ±0.004 eV)**

C[C@@H]1CCN[C@@H](OC(F)(F)F)N1:

conformer: shape | relative energy (eV)
1: N5-C6-O7-C8 -143°; C6-O7-C8-F9 -54°; C1 on C2 equatorial; O7 on C6 axial | 0.000
2: N5-C6-O7-C8 -177°; C6-O7-C8-F9 42°; C1 on C2 equatorial; O7 on C6 axial | 0.007
3: N5-C6-O7-C8 -176°; C6-O7-C8-F9 158°; C1 on C2 equatorial; O7 on C6 axial | 0.090
4: N5-C6-O7-C8 -139°; C6-O7-C8-F9 64°; C1 on C2 equatorial; O7 on C6 axial | 0.122
5: N5-C6-O7-C8 -95°; C6-O7-C8-F9 173° | 0.267

C[C@@H]1CCN[C@@H](P(C)C)[C@@H]([C@@H](O)C(=O)[C@@]23CCC[C@@H]2NCC3)C1:

1: N5-C6-P7-C8 -68°; C6-C10-C11-O12 62°; C10-C11-O12-H42 -22°; C10-C11-C13-O14 34°; C11-C13-C15-C16 83°; hydrogen bond O12-H···N5 1.98 Å | 0.000
2: N5-C6-P7-C8 -78°; C6-C10-C11-O12 65°; C10-C11-O12-H42 -28°; C10-C11-C13-O14 35°; C11-C13-C15-C16 -160°; hydrogen bond O12-H···N5 1.96 Å | 0.051
3: N5-C6-P7-C8 45°; C6-C10-C11-O12 80°; C10-C11-O12-H42 -68°; C10-C11-C13-O14 37°; C11-C13-C15-C16 70° | 0.129
4: N5-C6-P7-C8 167°; C6-C10-C11-O12 60°; C10-C11-O12-H42 -20°; C10-C11-C13-O14 36°; C11-C13-C15-C16 75°; hydrogen bond O12-H···N5 1.97 Å | 0.185
5: N5-C6-P7-C8 -58°; C6-C10-C11-O12 81°; C10-C11-O12-H42 -69°; C10-C11-C13-O14 36°; C11-C13-C15-C16 -167° | 0.189

C[C@@H]1CCN[C@@H](P(C)C)[C@@H]([C@H](O)C(=O)[C@]23CCC[C@@H]2NCC3)C1:

1: N5-C6-P7-C8 -58°; C6-C10-C11-O12 -45°; C10-C11-O12-H42 -71°; C10-C11-C13-O14 -102°; C11-C13-C15-C16 163°; hydrogen bond O12-H···N20 1.74 Å | 0.000
2: N5-C6-P7-C8 -64°; C6-C10-C11-O12 -48°; C10-C11-O12-H42 177°; C10-C11-C13-O14 18°; C11-C13-C15-C16 103°; hydrogen bond O12-H···N20 1.81 Å | 0.073
3: N5-C6-P7-C8 -61°; C6-C10-C11-O12 -69°; C10-C11-O12-H42 79°; C10-C11-C13-O14 -87°; C11-C13-C15-C16 -49°; hydrogen bond N20-H···O14 2.19 Å | 0.096
4: N5-C6-P7-C8 -62°; C6-C10-C11-O12 -63°; C10-C11-O12-H42 74°; C10-C11-C13-O14 36°; C11-C13-C15-C16 -50°; hydrogen bond N20-H···O14 2.21 Å | 0.102

C[C@@H]1CCN[C@@]1(F)/C=N\O:

1: N5-C6-C8-N9 42°; C8-N9-O10-H21 -15°; hydrogen bond O10-H···N5 1.86 Å | 0.000
2: N5-C6-C8-N9 -54°; C8-N9-O10-H21 -179°; hydrogen bond N5-H···O10 2.24 Å | 0.031
3: N5-C6-C8-N9 64°; C8-N9-O10-H21 180° | 0.047

C[C@@H]1CCN[C@@H]1NCC1(NN)CCC1:

1: N5-C6-N7-C8 71°; C6-N7-C8-C9 -142°; N7-C8-C9-N10 59°; C8-C9-N10-N11 60°; C9-N10-N11-H29 157° | 0.000
2: N5-C6-N7-C8 173°; C6-N7-C8-C9 -169°; N7-C8-C9-N10 -55°; C8-C9-N10-N11 -55°; C9-N10-N11-H29 90° | 0.120
3: N5-C6-N7-C8 -178°; C6-N7-C8-C9 -74°; N7-C8-C9-N10 -51°; C8-C9-N10-N11 73°; C9-N10-N11-H29 160° | 0.172
4: N5-C6-N7-C8 172°; C6-N7-C8-C9 177°; N7-C8-C9-N10 180°; C8-C9-N10-N11 74°; C9-N10-N11-H29 -88° | 0.190
5: N5-C6-N7-C8 75°; C6-N7-C8-C9 -180°; N7-C8-C9-N10 -78°; C8-C9-N10-N11 70°; C9-N10-N11-H29 -160° | 0.216

C[C@@H]1CCN[C@H]1NCC1(NN)CCC1:

1: N5-C6-N7-C8 -65°; C6-N7-C8-C9 -173°; N7-C8-C9-N10 62°; C8-C9-N10-N11 -170°; C9-N10-N11-H29 -149° | 0.000
2: N5-C6-N7-C8 -139°; C6-N7-C8-C9 -77°; N7-C8-C9-N10 72°; C8-C9-N10-N11 74°; C9-N10-N11-H29 31° | 0.123
3: N5-C6-N7-C8 -160°; C6-N7-C8-C9 -165°; N7-C8-C9-N10 -57°; C8-C9-N10-N11 -57°; C9-N10-N11-H29 -152° | 0.123
4: N5-C6-N7-C8 -61°; C6-N7-C8-C9 117°; N7-C8-C9-N10 -62°; C8-C9-N10-N11 -72°; C9-N10-N11-H29 -149°; hydrogen bond N11-H···N5 2.20 Å | 0.131
5: N5-C6-N7-C8 70°; C6-N7-C8-C9 -167°; N7-C8-C9-N10 71°; C8-C9-N10-N11 -62°; C9-N10-N11-H29 25°; hydrogen bond N11-H···N7 2.14 Å | 0.145